Calculated positions (Å), a relaxed molecule. Atoms in the order of the SMILES, hydrogens last

CC(C)(C)/C(CCC#N)=N\O:

C5=N10 Z: C2 and O11 on the same side

atom x y z
C1 -1.564 0.032 1.265
C2 -0.728 0.843 0.270
C3 -1.668 1.318 -0.845
C4 -0.141 2.041 1.027
C5 0.400 0.003 -0.327
C6 0.561 -1.434 0.097
C7 1.727 -2.150 -0.580
C8 1.817 -3.535 -0.118
N9 1.869 -4.626 0.262
N10 1.270 0.384 -1.186
O11 1.134 1.721 -1.589
H12 -2.044 -0.828 0.797
H13 -0.974 -0.319 2.111
H14 -2.351 0.674 1.657
H15 -2.489 1.882 -0.402
H16 -2.095 0.466 -1.376
H17 -1.155 1.951 -1.562
H18 -0.954 2.609 1.481
H19 0.520 1.703 1.826
H20 0.419 2.697 0.369
H21 -0.364 -1.975 -0.110
H22 0.692 -1.476 1.180
H23 1.606 -2.144 -1.662
H24 2.666 -1.644 -0.366
H25 1.849 1.806 -2.223